Proton affinities (calculated, gas phase, 298.15 K, ±0.5 kcal/mol)

CC(C)Oc1nnsn1:

ion formed	atom	proton affinity (kcal/mol)
CC(C)Oc1nsn[nH+]1	N	206.4
CC(C)Oc1nns[nH+]1	N	197.7
CC(C)Oc1n[nH+]sn1	N	195.5
CC(C)[OH+]c1nnsn1	O	176.6

COCC(C)(C)C(=O)O:

ion formed	atom	proton affinity (kcal/mol)
C[OH+]CC(C)(C)C(=O)O	O	210.0
COCC(C)(C)C(O)=[OH+]	O	210.0

CC(CN)C(F)F:

ion formed	atom	proton affinity (kcal/mol)
CC(C[NH3+])C(F)F	N	218.6